Enthalpies of homolysis (calculated, isolated molecules, 298.15 K, ±0.5 kcal/mol):

**CSc1cocc1F**

bond	radicals formed	enthalpy of homolysis (kcal/mol)
C-S	[CH3] + Fc1cocc1[S]	65.0
C-S	C[S] + Fc1[c]coc1	92.9
C-F	CSc1[c]coc1 + [F]	126.6
C-H	[CH2]Sc1cocc1F + [H]	94.6
C-H	CSc1[c]occ1F + [H]	119.7
C-H	CSc1co[c]c1F + [H]	121.7

**CSc1cocc1N**

bond	radicals formed	enthalpy of homolysis (kcal/mol)
C-S	[CH3] + Nc1cocc1[S]	63.7
C-S	C[S] + Nc1[c]coc1	95.3
C-N	CSc1[c]coc1 + [NH2]	110.1
C-H	[CH2]Sc1cocc1N + [H]	95.3
C-H	CSc1[c]occ1N + [H]	120.0
C-H	CSc1co[c]c1N + [H]	120.2
N-H	CSc1cocc1[NH] + [H]	88.2

**CSc1cocc1O**

bond	radicals formed	enthalpy of homolysis (kcal/mol)
C-S	[CH3] + Oc1cocc1[S]	60.6
C-S	C[S] + Oc1[c]coc1	93.3
C-O	CSc1[c]coc1 + [OH]	113.9
C-H	[CH2]Sc1cocc1O + [H]	92.6
C-H	CSc1[c]occ1O + [H]	117.3
C-H	CSc1co[c]c1O + [H]	120.2
O-H	CSc1cocc1[O] + [H]	80.1

**CSc1cocc1S**

bond	radicals formed	enthalpy of homolysis (kcal/mol)
C-S	[CH3] + [S]c1cocc1S	64.6
C-S	C[S] + Sc1[c]coc1	94.9
C-S	CSc1[c]coc1 + [SH]	96.1
C-H	[CH2]Sc1cocc1S + [H]	95.7
C-H	CSc1[c]occ1S + [H]	120.3
C-H	CSc1co[c]c1S + [H]	120.3
S-H	CSc1cocc1[S] + [H]	78.9

**CSc1cocc1SC**

bond	radicals formed	enthalpy of homolysis (kcal/mol)
C-S	[CH3] + CSc1cocc1[S]	65.9
C-S	C[S] + CSc1[c]coc1	94.8
C-H	[CH2]Sc1cocc1SC + [H]	95.6
C-H	CSc1[c]occ1SC + [H]	119.9

**Cc1ccoc1**

bond	radicals formed	enthalpy of homolysis (kcal/mol)
C-C	[CH3] + [c]1ccoc1	110.4
C-H	[CH2]c1ccoc1 + [H]	90.7
C-H	Cc1[c]coc1 + [H]	119.7
C-H	Cc1c[c]oc1 + [H]	119.4
C-H	Cc1[c]occ1 + [H]	119.9

**Cc1cocc1C**

bond	radicals formed	enthalpy of homolysis (kcal/mol)
C-C	[CH3] + Cc1[c]coc1	110.5
C-H	[CH2]c1cocc1C + [H]	90.2
C-H	Cc1[c]occ1C + [H]	119.5

**Cc1cocc1C(C)C**

bond	radicals formed	enthalpy of homolysis (kcal/mol)
C-C	[CH3] + CC(C)c1[c]coc1	109.1
C-C	Cc1[c]coc1 + C[CH]C	107.0
C-C	C[CH]c1cocc1C + [CH3]	76.2
C-H	[CH2]c1cocc1C(C)C + [H]	89.4
C-H	Cc1[c]occ1C(C)C + [H]	119.3
C-H	Cc1co[c]c1C(C)C + [H]	119.2
C-H	C[C](C)c1cocc1C + [H]	87.8
C-H	[CH2]C(C)c1cocc1C + [H]	101.2